Enthalpies of isomers, computed (gas phase, 298.15 K)

C11H13F3N4O2S (±0.3 kcal/mol):

| isomer | enthalpy above the lowest of these (kcal/mol) |
| --- | --- |
| N[C@H]1CC[C@@H](C=O)C[C@]1(CC(=O)c1nnsn1)C(F)(F)F | 0.0 |
| N[C@H]1CC[C@H](C=O)C[C@]1(CC(=O)c1nnsn1)C(F)(F)F | 0.3 |
| N[C@H]1CC[C@@H](C=O)C[C@@]1(CC(=O)c1nnsn1)C(F)(F)F | 1.6 |
| N[C@H]1CC[C@H](C=O)C[C@@]1(CC(=O)c1nnsn1)C(F)(F)F | 2.2 |

C5H11NOSi (±0.18 kcal/mol):

| isomer | enthalpy above the lowest of these (kcal/mol) |
| --- | --- |
| CC[C@H]1NC(=O)[C@@H]1[SiH3] | 0.0 |
| CC[C@H]1NC(=O)[C@H]1[SiH3] | 0.9 |

C7H11F3OSi (±0.2 kcal/mol):

| isomer | enthalpy above the lowest of these (kcal/mol) |
| --- | --- |
| FC(F)(F)O[C@H]1CCC=C[C@H]1[SiH3] | 0.0 |
| FC(F)(F)O[C@H]1CCC=C[C@@H]1[SiH3] | 0.3 |

C7H12NO2P (±0.2 kcal/mol):

| isomer | enthalpy above the lowest of these (kcal/mol) |
| --- | --- |
| CP(C)[C@H]1NC(=O)[C@@H]1[C@@H]1CO1 | 0.0 |
| CP(C)[C@H]1NC(=O)[C@@H]1[C@H]1CO1 | 0.5 |
| CP(C)[C@H]1NC(=O)[C@H]1[C@@H]1CO1 | 1.1 |
| CP(C)[C@H]1NC(=O)[C@H]1[C@H]1CO1 | 1.4 |

C12H8F3N (±0.3 kcal/mol):

| isomer | enthalpy above the lowest of these (kcal/mol) |
| --- | --- |
| N#C/C=C\C=C\c1ccc(C(F)(F)F)cc1 | 0.0 |
| N#C/C=C/C=C/c1ccc(C(F)(F)F)cc1 | 0.6 |
| N#C/C=C/C=C\c1ccc(C(F)(F)F)cc1 | 3.2 |
| N#C/C=C\C=C/c1ccc(C(F)(F)F)cc1 | 4.2 |

C7H6N2 (±0.4 kcal/mol):

| isomer | enthalpy above the lowest of these (kcal/mol) |
| --- | --- |
| c1ccc2[nH]cnc2c1 | 0.0 |
| c1cc2[nH]ccc2cn1 | 7.9 |
| c1cnc2cc[nH]c2c1 | 8.2 |
| c1ccc2n[nH]cc2c1 | 19.4 |
| C#Cc1ccc(N)nc1 | 40.2 |
| C#Cc1cccc(N)n1 | 41.5 |
| C#Cc1cnccc1N | 42.2 |
| C#Cc1nc(C=C)c[nH]1 | 58.3 |
| C#C[C@H](C#N)CCC#N | 62.1 |
| C#Cc1cc(C=C)[nH]n1 | 70.4 |
| CC#C/C=C/C=N/C#N | 74.5 |
| C#C/C=C\C=N\CC#N | 79.9 |